## Computed bond lengths and angles (isolated molecules, atoms numbered as in the SMILES, hydrogens last)

### Cc1cccc2c1CCN[C@H]2OCOC(F)(F)F

| bond | length (Å) |
| --- | --- |
| C1-C2 | 1.503 |
| C2:C3 | 1.390 |
| C3:C4 | 1.393 |
| C4:C5 | 1.384 |
| C5:C6 | 1.395 |
| C6:C7 | 1.394 |
| C7-C8 | 1.508 |
| C8-C9 | 1.520 |
| C9-N10 | 1.458 |
| N10-C11 | 1.439 |
| C11-O12 | 1.436 |
| O12-C13 | 1.378 |
| C13-O14 | 1.442 |
| O14-C15 | 1.339 |
| C15-F16 | 1.323 |
| C15-F17 | 1.339 |
| C15-F18 | 1.335 |
| C7:C2 | 1.406 |
| C11-C6 | 1.510 |

| angle | value (degrees) |
| --- | --- |
| C1-C2-C3 | 120.2 |
| C1-C2-C7 | 120.6 |
| C3-C2-C7 | 119.2 |
| C2-C3-C4 | 121.1 |
| C3-C4-C5 | 119.6 |
| C4-C5-C6 | 120.1 |
| C5-C6-C7 | 120.5 |
| C5-C6-C11 | 118.2 |
| C7-C6-C11 | 121.3 |
| C6-C7-C8 | 120.1 |
| C6-C7-C2 | 119.5 |
| C8-C7-C2 | 120.5 |
| C7-C8-C9 | 111.1 |
| C8-C9-N10 | 112.5 |

### C#C[C@@H]1C=C[C@H](c2ccco2)C=C1

| bond | length (Å) |
| --- | --- |
| C1#C2 | 1.205 |
| C2-C3 | 1.470 |
| C3-C4 | 1.506 |
| C4=C5 | 1.330 |
| C5-C6 | 1.505 |
| C6-C7 | 1.496 |
| C7:C8 | 1.356 |
| C8:C9 | 1.434 |
| C9:C10 | 1.353 |
| C10:O11 | 1.362 |
| C6-C12 | 1.499 |
| C12=C13 | 1.331 |
| C13-C3 | 1.506 |
| O11:C7 | 1.364 |

| angle | value (degrees) |
| --- | --- |
| C1-C2-C3 | 179.5 |
| C2-C3-C4 | 110.7 |
| C2-C3-C13 | 110.5 |
| C4-C3-C13 | 112.4 |
| C3-C4-C5 | 123.6 |
| C4-C5-C6 | 124.0 |
| C5-C6-C7 | 110.2 |
| C5-C6-C12 | 112.3 |
| C7-C6-C12 | 110.5 |
| C6-C7-C8 | 133.5 |
| C6-C7-O11 | 116.2 |
| C8-C7-O11 | 110.2 |
| C7-C8-C9 | 106.3 |
| C8-C9-C10 | 106.1 |

### COC[C@@H]1CC[C@@H](C(=O)O)CC1

| bond | length (Å) |
| --- | --- |
| C1-O2 | 1.407 |
| O2-C3 | 1.410 |
| C3-C4 | 1.513 |
| C4-C5 | 1.526 |
| C5-C6 | 1.524 |
| C6-C7 | 1.523 |
| C7-C8 | 1.504 |
| C8=O9 | 1.204 |
| C8-O10 | 1.352 |
| C7-C11 | 1.535 |
| C11-C12 | 1.523 |
| C12-C4 | 1.525 |

| angle | value (degrees) |
| --- | --- |
| C1-O2-C3 | 111.6 |
| O2-C3-C4 | 109.4 |
| C3-C4-C5 | 110.4 |
| C3-C4-C12 | 111.4 |
| C5-C4-C12 | 110.4 |
| C4-C5-C6 | 111.5 |
| C5-C6-C7 | 110.9 |
| C6-C7-C8 | 111.2 |
| C6-C7-C11 | 110.8 |
| C8-C7-C11 | 109.3 |
| C7-C8-O9 | 126.0 |
| C7-C8-O10 | 111.9 |
| O9-C8-O10 | 122.1 |
| C7-C11-C12 | 110.8 |

### C=C[C@H](C#N)N/C=C/C=O

| bond | length (Å) |
| --- | --- |
| C1=C2 | 1.330 |
| C2-C3 | 1.505 |
| C3-C4 | 1.479 |
| C4#N5 | 1.156 |
| C3-N6 | 1.444 |
| N6-C7 | 1.363 |
| C7=C8 | 1.349 |
| C8-C9 | 1.462 |
| C9=O10 | 1.216 |

| angle | value (degrees) |
| --- | --- |
| C1-C2-C3 | 124.9 |
| C2-C3-C4 | 111.9 |
| C2-C3-N6 | 109.7 |
| C4-C3-N6 | 112.0 |
| C3-C4-N5 | 178.9 |
| C3-N6-C7 | 121.9 |
| N6-C7-C8 | 127.0 |
| C7-C8-C9 | 118.8 |
| C8-C9-O10 | 124.8 |

### CO/C=C/N(C)Cc1ccc(N)cc1

| bond | length (Å) |
| --- | --- |
| C1-O2 | 1.410 |
| O2-C3 | 1.365 |
| C3=C4 | 1.341 |
| C4-N5 | 1.406 |
| N5-C6 | 1.445 |
| N5-C7 | 1.462 |
| C7-C8 | 1.503 |
| C8:C9 | 1.395 |
| C9:C10 | 1.386 |
| C10:C11 | 1.398 |
| C11-N12 | 1.397 |
| C11:C13 | 1.394 |
| C13:C14 | 1.391 |
| C14:C8 | 1.390 |

| angle | value (degrees) |
| --- | --- |
| C1-O2-C3 | 115.7 |
| O2-C3-C4 | 126.0 |
| C3-C4-N5 | 125.2 |
| C4-N5-C6 | 115.1 |
| C4-N5-C7 | 113.0 |
| C6-N5-C7 | 112.0 |
| N5-C7-C8 | 112.5 |
| C7-C8-C9 | 120.5 |
| C7-C8-C14 | 121.4 |
| C9-C8-C14 | 118.1 |
| C8-C9-C10 | 121.1 |
| C9-C10-C11 | 120.5 |
| C10-C11-N12 | 120.5 |
| C10-C11-C13 | 118.7 |

### O=S(=O)(Nc1ccccc1)c1cncc2ncccc12

| bond | length (Å) |
| --- | --- |
| O1=S2 | 1.423 |
| S2=O3 | 1.424 |
| S2-N4 | 1.651 |
| N4-C5 | 1.427 |
| C5:C6 | 1.392 |
| C6:C7 | 1.390 |
| C7:C8 | 1.390 |
| C8:C9 | 1.392 |
| C9:C10 | 1.389 |
| S2-C11 | 1.770 |
| C11:C12 | 1.375 |
| C12:N13 | 1.358 |
| N13:C14 | 1.311 |
| C14:C15 | 1.419 |
| C15:N16 | 1.361 |
| N16:C17 | 1.312 |
| C17:C18 | 1.413 |
| C18:C19 | 1.368 |
| C19:C20 | 1.418 |
| C10:C5 | 1.392 |
| C20:C11 | 1.426 |
| C20:C15 | 1.413 |

| angle | value (degrees) |
| --- | --- |
| O1-S2-O3 | 122.0 |
| O1-S2-N4 | 105.1 |
| O1-S2-C11 | 107.8 |
| O3-S2-N4 | 107.2 |
| O3-S2-C11 | 108.7 |
| N4-S2-C11 | 105.0 |
| S2-N4-C5 | 119.3 |
| N4-C5-C6 | 120.4 |
| N4-C5-C10 | 119.1 |
| C6-C5-C10 | 120.5 |
| C5-C6-C7 | 119.8 |
| C6-C7-C8 | 120.1 |
| C7-C8-C9 | 119.9 |
| C8-C9-C10 | 120.4 |